Geometry and vibrations (computed, gas phase, Å, at the energy minimum)

NC(=O)c1scnc1C(=O)/C(=N/O)c1cc(NC/C=N/O)ns1, C11H10N6O4S2

33
C11H10N6O4S2
O 3.407 -3.967 3.936
C -1.452 2.926 -3.944
S 1.267 -4.961 2.372
H 4.303 -1.657 3.751
H -3.171 -0.701 3.143
C 2.933 -3.049 3.285
S -2.391 1.476 0.445
H -1.627 2.418 -6.857
C -0.895 0.646 0.641
N -1.145 3.052 -5.173
N 0.077 2.881 -2.020
N -1.457 -0.906 2.468
H 1.030 0.834 -0.356
C 0.002 1.145 -0.273
H 0.848 2.387 -2.437
N -1.869 2.422 -0.792
C -0.680 3.719 -2.936
O 1.713 -0.389 1.592
N 3.455 -1.812 3.237
C -0.647 -0.431 1.588
C 0.708 -1.073 1.666
H -1.360 4.324 -2.339
H -0.772 -5.281 1.054
O -1.945 2.224 -5.972
H 3.095 -1.119 2.599
H 0.012 4.377 -3.457
C 1.696 -3.308 2.484
C 0.744 -2.547 1.832
H -2.233 2.244 -3.620
C -0.604 2.160 -1.062
N -0.275 -3.256 1.242
C -0.101 -4.531 1.442
O -2.668 -0.246 2.462

Frequencies (harmonic, cm-1): 12, 22, 28, 36, 50, 66, 78, 93, 115, 136, 150, 168, 187, 210, 216, 230, 255, 281, 284, 299, 336, 344, 389, 402, 409, 431, 439, 455, 479, 496, 501, 514, 563, 582, 588, 618, 648, 652, 668, 689, 693, 711, 726, 774, 786, 807, 839, 848, 862, 884, 900, 950, 965, 1000, 1028, 1042, 1090, 1109, 1132, 1142, 1151, 1211, 1255, 1268, 1284, 1324, 1339, 1361, 1381, 1404, 1411, 1442, 1456, 1461, 1477, 1536, 1544, 1587, 1632, 1652, 1701, 1722, 1738, 3081, 3134, 3144, 3226, 3246, 3520, 3613, 3701, 3823, 3843
Zero-point energy: 141.6 kcal/mol
Entropy at 298.15 K (vibrations below 60 cm^-1 counted as 60): 653.3 J/(mol K)
Rotational constants (GHz): 0.414, 0.090, 0.087

NC(=O)c1scnc1C(=O)/C(=N/O)c1cc(NC/C=N\O)ns1, C11H10N6O4S2

33
C11H10N6O4S2
C -5.041 1.288 0.374
N -1.668 2.624 1.532
N 2.901 -0.450 -1.473
H 4.162 -2.629 -1.781
N 2.373 -2.617 -0.740
C 0.691 0.566 -0.990
C -2.425 3.322 2.328
S -4.109 3.076 2.163
C -2.443 1.809 0.745
C 2.039 -1.293 -0.937
O 0.594 3.146 -1.761
N 4.502 -2.683 1.521
H -2.031 4.023 3.048
H -5.725 -0.215 -0.768
N -4.890 0.198 -0.396
S 2.207 1.025 -1.667
O -2.136 -0.174 -0.530
H -3.989 -0.241 -0.509
C 4.615 -2.385 0.285
H 3.530 -3.802 2.654
H 5.377 -1.646 0.077
C -0.447 1.453 -0.795
C 0.757 -0.760 -0.635
O 3.477 -3.636 1.711
H 1.910 -3.037 0.050
H -0.058 -1.324 -0.215
C 3.780 -2.970 -0.823
H 3.849 -4.056 -0.784
C -1.727 0.927 -0.211
C -3.806 1.899 0.958
O -6.120 1.799 0.631
H 0.397 4.071 -1.932
N -0.545 2.692 -1.130

Frequencies (harmonic, cm-1): 12, 21, 31, 35, 50, 64, 73, 91, 118, 134, 151, 173, 186, 212, 223, 249, 266, 282, 295, 315, 338, 350, 398, 413, 423, 438, 452, 463, 484, 504, 533, 556, 580, 586, 618, 648, 668, 671, 688, 697, 711, 726, 743, 774, 785, 808, 842, 848, 864, 884, 885, 901, 937, 957, 996, 1029, 1090, 1094, 1123, 1141, 1151, 1214, 1256, 1281, 1316, 1325, 1340, 1369, 1373, 1389, 1407, 1414, 1456, 1461, 1478, 1535, 1541, 1587, 1631, 1651, 1703, 1722, 1738, 3082, 3145, 3199, 3226, 3248, 3519, 3605, 3702, 3823, 3850
Zero-point energy: 142.0 kcal/mol
Entropy at 298.15 K (vibrations below 60 cm^-1 counted as 60): 648.8 J/(mol K)
Rotational constants (GHz): 0.413, 0.099, 0.093

NC(=O)c1scnc1C(=O)/C(=N\O)c1cc(NC/C=N/O)ns1, C11H10N6O4S2

33
C11H10N6O4S2
C -1.486 -2.188 -4.113
O -4.101 -1.570 0.099
C 3.739 3.240 2.529
N 1.993 1.737 1.784
C -1.302 -2.646 -2.699
H -1.971 -0.614 -5.260
N -1.845 -0.911 -4.310
H 0.327 0.689 -0.222
H 2.890 1.666 3.664
C -1.921 -0.773 -1.024
C 0.018 0.633 0.810
S -0.764 -4.264 -2.566
C -1.471 -2.119 -1.430
H 4.329 3.719 3.304
N -1.174 -2.972 -0.395
O 5.138 4.232 1.148
C -2.167 -0.583 0.456
C 2.571 2.403 2.924
H 2.229 2.128 0.888
H 1.835 3.036 3.432
S -1.226 0.203 2.962
O -2.074 0.171 -1.775
N -3.259 -0.945 1.018
N 0.218 0.996 3.105
C 0.764 1.150 1.915
H -1.978 -0.279 -3.533
H -0.496 -4.946 -0.228
H -4.861 -1.807 0.636
O -1.296 -2.995 -5.010
C -1.145 0.069 1.256
N 4.023 3.400 1.300
C -0.787 -4.123 -0.862
H 5.250 4.264 0.196

Frequencies (harmonic, cm-1): 10, 16, 22, 37, 52, 64, 73, 97, 108, 127, 155, 162, 177, 191, 205, 218, 247, 272, 283, 299, 302, 317, 361, 387, 393, 403, 433, 441, 442, 472, 490, 525, 541, 555, 600, 628, 650, 679, 687, 696, 707, 722, 744, 766, 787, 820, 840, 854, 856, 885, 893, 930, 961, 1010, 1025, 1036, 1063, 1090, 1134, 1155, 1171, 1225, 1255, 1258, 1287, 1318, 1335, 1342, 1387, 1404, 1417, 1452, 1461, 1496, 1512, 1530, 1552, 1608, 1636, 1671, 1715, 1728, 1738, 3004, 3053, 3139, 3219, 3227, 3480, 3624, 3693, 3840, 3846
Zero-point energy: 141.1 kcal/mol
Entropy at 298.15 K (vibrations below 60 cm^-1 counted as 60): 661.1 J/(mol K)
Rotational constants (GHz): 0.319, 0.105, 0.090

NC(=O)c1scnc1/N=N/[C@@H]1CCC[C@]23SCN[C@H]2CCC[C@H]13, C15H21N5OS2

44
C15H21N5OS2
H 2.318 -0.545 -1.389
C 0.587 4.851 2.312
C -0.277 -0.625 -0.317
H -0.538 0.474 -2.146
N 0.821 3.990 -1.369
C -2.163 -2.673 1.937
C -0.225 -2.076 0.210
H 1.097 -2.876 -1.281
H -2.180 -3.716 2.241
H 0.530 3.728 3.989
C 0.769 3.684 -0.037
C 2.313 -1.972 0.238
N 0.811 2.359 0.460
C -0.510 -0.568 -1.830
H -2.877 -1.597 0.386
H -0.970 -3.245 -2.317
N -2.598 -2.554 0.569
C 0.674 4.750 0.830
C 0.769 5.283 -1.509
H 0.794 5.769 -2.473
S -0.407 -2.080 2.041
N 0.600 3.686 2.989
C -1.754 -2.738 -1.750
H -2.649 -0.769 -1.711
N 0.941 1.482 -0.416
O 0.510 5.949 2.838
H 3.217 -2.471 -0.112
H -1.986 -1.226 -3.263
H 0.652 2.810 2.494
H -2.783 -2.085 2.607
S 0.656 6.206 -0.066
C 2.264 -0.546 -0.299
C 1.082 -2.761 -0.193
H 1.099 -3.763 0.240
H -1.229 -3.947 -0.058
H 3.116 0.031 0.064
H 2.362 -1.951 1.330
C -1.807 -1.281 -2.188
H -2.689 -3.254 -1.966
H -1.132 -0.131 0.160
C 0.975 0.134 0.147
H 0.319 -1.034 -2.368
H 0.952 0.196 1.240
C -1.453 -2.896 -0.265

Frequencies (harmonic, cm-1): 8, 29, 37, 53, 88, 92, 110, 140, 159, 168, 181, 204, 226, 242, 266, 270, 303, 338, 349, 361, 376, 388, 396, 414, 445, 454, 465, 496, 505, 522, 544, 565, 619, 635, 646, 650, 680, 696, 698, 727, 777, 786, 804, 840, 847, 853, 864, 873, 878, 896, 913, 937, 946, 983, 1003, 1016, 1019, 1025, 1058, 1068, 1080, 1097, 1111, 1122, 1143, 1146, 1149, 1155, 1166, 1177, 1210, 1236, 1242, 1257, 1272, 1284, 1289, 1310, 1322, 1329, 1342, 1344, 1360, 1367, 1369, 1380, 1384, 1386, 1388, 1398, 1406, 1410, 1461, 1478, 1480, 1489, 1497, 1503, 1506, 1508, 1512, 1547, 1569, 1622, 1739, 3004, 3018, 3019, 3022, 3024, 3032, 3041, 3043, 3048, 3076, 3082, 3082, 3084, 3093, 3094, 3101, 3145, 3222, 3511, 3533, 3711
Zero-point energy: 228.0 kcal/mol
Entropy at 298.15 K (vibrations below 60 cm^-1 counted as 60): 616.8 J/(mol K)
Rotational constants (GHz): 0.430, 0.112, 0.105

NC(=O)c1sncc1SCc1cccc(Cl)c1, C11H9ClN2OS2

26
C11H9ClN2OS2
N 1.610 -1.252 -1.122
H -0.234 2.996 -0.863
H 1.903 -0.525 3.339
C 0.034 1.363 0.512
O 0.640 -3.089 -0.214
Cl 3.698 1.289 2.098
H -3.286 0.284 -2.444
H -1.717 2.102 -0.497
H 1.918 2.361 0.182
C 0.029 -0.255 2.307
H 1.473 -0.336 -1.518
C -1.272 -0.391 -1.821
N -3.236 -1.630 -1.641
C 2.027 0.954 1.791
H -1.683 0.216 1.100
S -2.086 -2.634 -1.035
C 0.555 -2.030 -0.812
S -0.382 1.075 -2.211
C -2.676 -0.499 -2.014
C 1.370 0.001 2.560
C -0.639 0.425 1.294
C 1.377 1.635 0.774
H 2.503 -1.514 -0.746
H -0.494 -0.995 2.896
C -0.645 2.009 -0.652
C -0.787 -1.559 -1.263

Frequencies (harmonic, cm-1): 22, 30, 49, 70, 89, 115, 160, 182, 201, 235, 248, 282, 322, 356, 384, 389, 419, 444, 444, 478, 504, 518, 588, 598, 645, 660, 683, 702, 717, 734, 772, 804, 814, 883, 895, 905, 913, 926, 946, 997, 1015, 1094, 1103, 1118, 1133, 1162, 1186, 1207, 1233, 1263, 1313, 1322, 1336, 1362, 1449, 1464, 1469, 1513, 1531, 1622, 1624, 1644, 1739, 3068, 3129, 3178, 3188, 3198, 3203, 3219, 3541, 3698
Zero-point energy: 115.0 kcal/mol
Entropy at 298.15 K (vibrations below 60 cm^-1 counted as 60): 530.9 J/(mol K)
Rotational constants (GHz): 0.638, 0.250, 0.220

NC(=O)n1cc(Cl)nc1C(F)F, C5H4ClF2N3O

16
C5H4ClF2N3O
C 1.054 -1.100 1.242
N -0.404 1.634 1.463
N -0.255 0.314 -0.478
N 0.388 -1.759 -0.982
C -0.652 0.073 -1.779
H -1.163 0.822 -2.353
C -0.253 -1.200 -2.050
C 0.373 -0.835 -0.053
H 1.481 -2.098 1.218
Cl -0.477 -2.061 -3.503
F 0.178 -1.032 2.298
C -0.523 1.591 0.127
H -0.319 0.814 2.034
F 2.024 -0.193 1.501
H -0.618 2.514 1.894
O -0.834 2.517 -0.579

Frequencies (harmonic, cm-1): 51, 84, 116, 141, 170, 192, 267, 282, 340, 373, 413, 432, 536, 540, 572, 614, 651, 713, 734, 767, 813, 824, 982, 1058, 1107, 1127, 1137, 1206, 1249, 1335, 1372, 1378, 1420, 1448, 1539, 1577, 1652, 1820, 3157, 3309, 3604, 3737
Zero-point energy: 64.1 kcal/mol
Entropy at 298.15 K (vibrations below 60 cm^-1 counted as 60): 432.2 J/(mol K)
Rotational constants (GHz): 1.244, 0.566, 0.421